Calculated positions (Å), relaxed molecules. Atoms in the order of the SMILES, hydrogens last

Positions:
C1 -0.991 -1.230 -3.463
C2 -0.162 -1.535 -2.644
C3 0.832 -1.908 -1.640
C4 0.223 -2.192 -0.268
C5 -0.815 -3.288 -0.287
O6 -0.440 -1.015 0.230
C7 0.354 -0.054 0.739
O8 1.555 -0.138 0.798
C9 -0.470 1.109 1.229
C10 0.370 2.258 1.698
C11 0.821 3.287 0.705
C12 -0.235 3.633 1.723
H13 -1.717 -0.961 -4.191
H14 1.362 -2.804 -1.968
H15 1.572 -1.115 -1.539
H16 1.038 -2.433 0.414
H17 -1.630 -3.025 -0.959
H18 -1.216 -3.442 0.712
H19 -0.366 -4.218 -0.630
H20 -1.131 1.415 0.416
H21 -1.120 0.734 2.023
H22 1.070 2.021 2.486
H23 0.505 3.158 -0.319
H24 1.804 3.712 0.827
H25 -1.252 3.736 1.374
H26 0.037 4.294 2.530

SMILES: C#CC[C@H](C)OC(=O)CC1CC1

Positions:
C1 0.811 -1.498 -1.363
C2 1.013 0.012 -1.358
C3 1.236 0.518 -2.780
C4 -0.184 0.723 -0.716
C5 0.034 2.210 -0.531
O6 1.111 2.757 -0.553
C7 -0.552 0.179 0.651
C8 -1.764 -0.472 0.865
C9 -2.079 -0.991 2.116
C10 -1.184 -0.858 3.171
C11 0.026 -0.202 2.968
C12 0.339 0.317 1.718
H13 -0.092 -1.761 -1.919
H14 0.713 -1.900 -0.357
H15 1.653 -1.991 -1.848
H16 1.897 0.253 -0.763
H17 1.417 1.590 -2.804
H18 0.364 0.297 -3.400
H19 2.094 0.019 -3.228
H20 -1.060 0.606 -1.364
H21 -0.882 2.787 -0.311
H22 -2.462 -0.581 0.044
H23 -3.023 -1.498 2.266
H24 -1.427 -1.260 4.144
H25 0.724 -0.089 3.786
H26 1.277 0.834 1.567

SMILES: CC(C)[C@H](C=O)c1ccccc1

Positions:
C1 -1.969 3.003 0.745
C2 -0.759 2.613 0.352
C3 -0.492 1.543 -0.664
O4 -1.749 1.078 -1.150
C5 -1.667 0.207 -2.178
C6 -2.724 -0.451 -2.647
Br7 -4.433 -0.262 -1.897
C8 0.322 0.417 -0.068
C9 -0.287 -0.518 0.768
C10 0.462 -1.536 1.338
C11 1.835 -1.643 1.100
C12 2.630 -2.763 1.708
C13 2.435 -0.702 0.269
C14 1.685 0.316 -0.316
H15 -2.863 2.566 0.327
H16 -2.076 3.772 1.497
H17 0.131 3.053 0.783
H18 0.071 1.978 -1.499
H19 -0.693 0.061 -2.629
H20 -2.651 -1.124 -3.481
H21 -1.349 -0.445 0.961
H22 -0.022 -2.260 1.981
H23 2.434 -3.703 1.191
H24 2.366 -2.905 2.756
H25 3.698 -2.565 1.649
H26 3.497 -0.765 0.070
H27 2.168 1.035 -0.967

SMILES: C=C[C@H](O/C=C\Br)c1ccc(C)cc1

Positions:
C1 1.236 -0.646 1.158
C2 -0.197 -0.824 0.787
C3 -1.070 -1.476 1.803
O4 -0.670 -1.822 2.888
C5 -0.813 -0.460 -0.346
S6 -0.057 0.320 -1.740
C7 0.107 2.001 -1.226
O8 1.259 -0.212 -1.930
O9 -1.023 0.268 -2.796
H10 1.661 -1.615 1.418
H11 1.819 -0.210 0.355
H12 1.301 -0.032 2.056
H13 -2.122 -1.623 1.502
H14 -1.870 -0.640 -0.494
H15 0.763 2.046 -0.360
H16 0.553 2.524 -2.070
H17 -0.876 2.404 -1.005

SMILES: C/C(C=O)=C\S(C)(=O)=O

Positions:
C1 3.512 1.337 -0.445
C2 2.386 1.439 0.551
O3 2.586 1.623 1.733
C4 0.997 1.272 -0.014
C5 -0.083 1.293 1.051
C6 -1.474 1.038 0.505
C7 -2.541 1.093 1.574
O8 -1.516 -0.313 -0.041
C9 -1.440 -0.450 -1.371
O10 -1.380 0.452 -2.164
C11 -1.438 -1.905 -1.769
S12 0.162 -2.719 -1.427
C13 -0.054 -3.005 0.330
O14 1.215 -1.684 -1.565
H15 4.466 1.471 0.054
H16 3.389 2.090 -1.224
H17 3.472 0.363 -0.935
H18 0.995 0.333 -0.574
H19 0.832 2.055 -0.760
H20 -0.088 2.259 1.558
H21 0.139 0.548 1.819
H22 -1.700 1.723 -0.310
H23 -3.523 0.885 1.155
H24 -2.331 0.365 2.356
H25 -2.558 2.085 2.024
H26 -2.214 -2.468 -1.255
H27 -1.574 -1.961 -2.845
H28 -0.882 -3.697 0.480
H29 0.874 -3.460 0.669
H30 -0.231 -2.062 0.838

SMILES: CC(=O)CC[C@H](C)OC(=O)C[S@](C)=O

Positions:
C1 1.126 1.010 -3.731
C2 0.449 1.086 -2.588
C3 0.794 0.265 -1.380
O4 -0.426 -0.198 -0.851
C5 -0.249 -1.203 0.137
C6 -1.594 -1.615 0.624
C7 -1.926 -1.507 1.901
O8 -3.201 -1.869 2.316
C9 -3.332 -2.125 3.630
F10 -3.005 -1.075 4.387
F11 -2.562 -3.141 4.026
F12 -4.591 -2.434 3.862
N13 1.545 0.973 -0.352
C14 0.924 2.225 0.051
C15 2.932 1.170 -0.726
H16 0.878 1.633 -4.579
H17 1.945 0.312 -3.852
H18 -0.379 1.776 -2.479
H19 1.421 -0.582 -1.687
H20 0.366 -0.827 0.956
H21 0.271 -2.057 -0.314
H22 -2.310 -2.000 -0.090
H23 -1.276 -1.118 2.670
H24 1.401 2.579 0.963
H25 -0.131 2.055 0.255
H26 1.016 3.011 -0.710
H27 3.389 0.212 -0.971
H28 3.052 1.843 -1.588
H29 3.468 1.601 0.118

SMILES: C=C[C@H](OC/C=C/OC(F)(F)F)N(C)C